Electron affinities of radicals (calculated, gas phase, 298.15 K, from a machine-learned potential, ±0.5 kcal/mol)

radical,anion,electron affinity (kcal/mol)
CC(C)C=NOC(=O)CC([NH])=O,CC(C)C=NOC(=O)CC([NH-])=O,76.5